Computed enthalpies of homolysis (isolated molecules, 298.15 K, ±0.02 eV):

**CSCNS(=O)(=O)CF**

bond: radicals formed, enthalpy of homolysis (eV)
C-S: [CH3] + O=S(=O)(CF)NC[S], 3.283
C-S: C[S] + [CH2]NS(=O)(=O)CF, 2.998
C-N: [CH2]SC + [NH]S(=O)(=O)CF, 3.682
N-S: CSC[NH] + O=[S](=O)CF, 3.303
C-S: CSCN[S](=O)=O + [CH2]F, 3.070
C-F: [CH2]S(=O)(=O)NCSC + [F], 4.717
C-H: [CH2]SCNS(=O)(=O)CF + [H], 4.130
C-H: CS[CH]NS(=O)(=O)CF + [H], 3.996
N-H: CSC[N]S(=O)(=O)CF + [H], 4.459
C-H: CSCNS(=O)(=O)[CH]F + [H], 4.375

**CSCNS(=O)(=O)CN**

C-S: [CH3] + NCS(=O)(=O)NC[S], 3.257
C-S: C[S] + [CH2]NS(=O)(=O)CN, 3.001
C-N: [CH2]SC + [NH]S(=O)(=O)CN, 3.532
N-S: CSC[NH] + NC[S](=O)=O, 3.140
C-S: CSCN[S](=O)=O + [CH2]N, 3.007
C-N: [CH2]S(=O)(=O)NCSC + [NH2], 3.885
C-H: [CH2]SCNS(=O)(=O)CN + [H], 4.131
C-H: CS[CH]NS(=O)(=O)CN + [H], 4.002
N-H: CSC[N]S(=O)(=O)CN + [H], 4.388
C-H: CSCNS(=O)(=O)[CH]N + [H], 3.954
N-H: CSCNS(=O)(=O)C[NH] + [H], 4.510

**CSCNS(=O)(=O)CO**

C-S: [CH3] + O=S(=O)(CO)NC[S], 3.291
C-S: C[S] + [CH2]NS(=O)(=O)CO, 2.980
C-N: [CH2]SC + [NH]S(=O)(=O)CO, 3.605
N-S: CSC[NH] + O=[S](=O)CO, 3.220
C-S: CSCN[S](=O)=O + [CH2]O, 3.090
C-O: [CH2]S(=O)(=O)NCSC + [OH], 4.153
C-H: [CH2]SCNS(=O)(=O)CO + [H], 4.099
C-H: CS[CH]NS(=O)(=O)CO + [H], 3.987
N-H: CSC[N]S(=O)(=O)CO + [H], 4.446
C-H: CSCNS(=O)(=O)[CH]O + [H], 4.112
O-H: CSCNS(=O)(=O)C[O] + [H], 4.705

**CSCNS(=O)(=O)CS**

C-S: [CH3] + O=S(=O)(CS)NC[S], 3.293
C-S: C[S] + [CH2]NS(=O)(=O)CS, 2.985
C-N: [CH2]SC + [NH]S(=O)(=O)CS, 3.616
N-S: CSC[NH] + O=[S](=O)CS, 3.292
C-S: CSCN[S](=O)=O + [CH2]S, 2.955
C-S: [CH2]S(=O)(=O)NCSC + [SH], 3.312
C-H: [CH2]SCNS(=O)(=O)CS + [H], 4.127
C-H: CS[CH]NS(=O)(=O)CS + [H], 4.080
N-H: CSC[N]S(=O)(=O)CS + [H], 4.441
C-H: CSCNS(=O)(=O)[CH]S + [H], 4.027
S-H: CSCNS(=O)(=O)C[S] + [H], 3.839

**CSCS(=O)(=O)NCF**

C-S: [CH3] + O=S(=O)(C[S])NCF, 3.305
C-S: C[S] + [CH2]S(=O)(=O)NCF, 3.308
C-S: [CH2]SC + O=[S](=O)NCF, 2.997
N-S: CSC[S](=O)=O + [NH]CF, 3.290
C-N: CSCS([NH])(=O)=O + [CH2]F, 4.275
C-F: [CH2]NS(=O)(=O)CSC + [F], 4.883
C-H: [CH2]SCS(=O)(=O)NCF + [H], 4.162
C-H: CS[CH]S(=O)(=O)NCF + [H], 4.094
N-H: CSCS(=O)(=O)[N]CF + [H], 4.642
C-H: CSCS(=O)(=O)N[CH]F + [H], 4.472

**CSCS(=O)(=O)NCN**

C-S: [CH3] + NCNS(=O)(=O)C[S], 3.321
C-S: C[S] + [CH2]S(=O)(=O)NCN, 3.314
C-S: [CH2]SC + NCN[S](=O)=O, 2.873
N-S: CSC[S](=O)=O + [NH]CN, 3.244
C-N: CSCS([NH])(=O)=O + [CH2]N, 3.802
C-N: [CH2]NS(=O)(=O)CSC + [NH2], 3.642
C-H: [CH2]SCS(=O)(=O)NCN + [H], 4.160
C-H: CS[CH]S(=O)(=O)NCN + [H], 4.098
N-H: CSCS(=O)(=O)[N]CN + [H], 4.404
C-H: CSCS(=O)(=O)N[CH]N + [H], 4.010
N-H: CSCS(=O)(=O)NC[NH] + [H], 4.465

**CSCS(=O)(=O)NCO**

C-S: [CH3] + O=S(=O)(C[S])NCO, 3.302
C-S: C[S] + [CH2]S(=O)(=O)NCO, 3.273
C-S: [CH2]SC + O=[S](=O)NCO, 2.999
N-S: CSC[S](=O)=O + [NH]CO, 3.323
C-N: CSCS([NH])(=O)=O + [CH2]O, 4.091
C-O: [CH2]NS(=O)(=O)CSC + [OH], 4.116
C-H: [CH2]SCS(=O)(=O)NCO + [H], 4.148
C-H: CS[CH]S(=O)(=O)NCO + [H], 4.015
N-H: CSCS(=O)(=O)[N]CO + [H], 4.621
C-H: CSCS(=O)(=O)N[CH]O + [H], 4.111
O-H: CSCS(=O)(=O)NC[O] + [H], 4.634

**CSCS(=O)(=O)NCS**

C-S: [CH3] + O=S(=O)(C[S])NCS, 3.304
C-S: C[S] + [CH2]S(=O)(=O)NCS, 3.284
C-S: [CH2]SC + O=[S](=O)NCS, 2.966
N-S: CSC[S](=O)=O + [NH]CS, 3.224
C-N: CSCS([NH])(=O)=O + [CH2]S, 3.713
C-S: [CH2]NS(=O)(=O)CSC + [SH], 3.032
C-H: [CH2]SCS(=O)(=O)NCS + [H], 4.147
C-H: CS[CH]S(=O)(=O)NCS + [H], 4.081
N-H: CSCS(=O)(=O)[N]CS + [H], 4.409
C-H: CSCS(=O)(=O)N[CH]S + [H], 4.011
S-H: CSCS(=O)(=O)NC[S] + [H], 3.842